**Computed conformers of CC(=O)Nc1cccc2ncncc12 (gas phase, atoms numbered as in the SMILES, hydrogens last, ±0.004 eV)**

conformer	shape	energy above the lowest (eV)
1	C1-C2-N4-C5 -179°; C2-N4-C5-C6 -1°	0.000
2	C1-C2-N4-C5 -169°; C2-N4-C5-C6 119°	0.041
3	C1-C2-N4-C5 2°; C2-N4-C5-C6 53°	0.083
4	C1-C2-N4-C5 6°; C2-N4-C5-C6 107°	0.083